Electron affinities of radicals (calculated, gas phase, 298.15 K, ±0.5 kcal/mol)

radical: anion | electron affinity (kcal/mol)
COC(=O)[C](CO)CO: COC(=O)[C-](CO)CO | 52.2
COC(=O)C(C[O])CO: COC(=O)C(C[O-])CO | 64.4